# Computed effects of one substituent (isolated molecules, 298.15 K, ±0.6 kcal/mol)

## Bond dissociation enthalpy

substituent: molecule; product; bond dissociation enthalpy (kcal/mol)
bromo: CC(=O)ON1CCC(Br)CC1=O; CC(=O)ON1CCC(Br)[CH]C1=O + [H]; 93.6
hydroxymethyl: CC(=O)ON1CCC(CO)CC1=O; CC(=O)ON1CCC(CO)[CH]C1=O + [H]; 95.4
methoxy: COC1CCN(OC(C)=O)C(=O)C1; COC1[CH]C(=O)N(OC(C)=O)CC1 + [H]; 96.0
formyl: CC(=O)ON1CCC(C=O)CC1=O; CC(=O)ON1CCC(C=O)[CH]C1=O + [H]; 96.2
cyano: CC(=O)ON1CCC(C#N)CC1=O; CC(=O)ON1CCC(C#N)[CH]C1=O + [H]; 96.5

## Proton affinity

substituent: molecule; product; proton affinity (kcal/mol)
trifluoromethyl: CC(=O)Nc1nc(C(F)(F)F)cs1; CC(=O)Nc1[nH+]c(C(F)(F)F)cs1; 212.0
methylsulfonyl: CC(=O)Nc1nc(S(C)(=O)=O)cs1; CC(=O)Nc1[nH+]c(S(C)(=O)=O)cs1; 214.3
H: CC(=O)Nc1nccs1; CC(=O)Nc1[nH+]ccs1; 222.9
ethyl: CCc1csc(NC(C)=O)n1; CCc1csc(NC(C)=O)[nH+]1; 226.9
aminomethyl: CC(=O)Nc1nc(CN)cs1; CC(=O)Nc1[nH+]c(CN)cs1; 229.0